Geometry and vibrations (computed, gas phase, Å, at the energy minimum):

Cc1ccc(CC(=O)OCO)cc1, C10H12O3:

Harmonic vibrations (cm^-1): 1, 15, 27, 44, 105, 157, 158, 243, 302, 310, 367, 406, 413, 463, 499, 526, 579, 649, 652, 719, 749, 797, 832, 852, 859, 885, 957, 966, 985, 1007, 1018, 1042, 1065, 1075, 1126, 1135, 1162, 1204, 1224, 1245, 1292, 1315, 1322, 1336, 1353, 1418, 1422, 1446, 1462, 1482, 1497, 1502, 1521, 1556, 1625, 1665, 1775, 3039, 3073, 3082, 3106, 3129, 3145, 3170, 3170, 3177, 3186, 3188, 3799
Zero-point energy: 539 kJ/mol
Entropy at 298.15 K (vibrations below 60 cm^-1 counted as 60): 471.8 J/(mol K)
Rotational constants (GHz): 1.935, 0.367, 0.352

25
Cc1ccc(CC(=O)OCO)cc1
H -2.159 1.175 2.273
O 1.184 -1.863 -1.541
H 1.681 -1.562 1.644
O 1.051 -4.028 -2.424
O 0.333 -3.109 0.121
C 0.048 2.312 -0.013
H 2.545 -0.825 0.276
H -2.794 3.374 0.109
C -2.005 3.490 0.853
C 0.662 0.097 0.730
H -1.479 4.417 0.635
H 0.765 -4.426 -1.595
H -0.651 -0.771 2.187
C -1.069 2.316 0.822
H -0.543 -2.746 -2.200
C -1.303 1.191 1.611
C 0.966 -2.147 -0.249
C 1.568 -1.110 0.662
H 1.762 1.232 -0.718
H 0.255 3.178 -0.629
H 0.699 -2.334 -3.432
H -2.481 3.587 1.827
C -0.452 0.094 1.566
C 0.517 -2.757 -2.452
C 0.901 1.216 -0.062

COc1c(O)cc(O)c(CN)c1OC, C9H13NO4:

Harmonic vibrations (cm^-1): 70, 81, 84, 112, 116, 159, 165, 178, 236, 247, 273, 293, 314, 339, 356, 377, 406, 434, 512, 521, 551, 582, 654, 674, 699, 719, 788, 813, 863, 874, 911, 977, 1017, 1042, 1056, 1123, 1161, 1176, 1180, 1183, 1185, 1217, 1223, 1248, 1277, 1325, 1340, 1410, 1417, 1443, 1471, 1482, 1498, 1500, 1516, 1519, 1521, 1526, 1542, 1650, 1662, 1681, 3025, 3032, 3032, 3086, 3104, 3114, 3149, 3151, 3221, 3451, 3501, 3589, 3762
Zero-point energy: 581 kJ/mol
Entropy at 298.15 K (vibrations below 60 cm^-1 counted as 60): 492.0 J/(mol K)
Rotational constants (GHz): 0.938, 0.596, 0.404

27
COc1c(O)cc(O)c(CN)c1OC
H 0.534 -2.790 1.140
C 0.622 2.192 0.905
C 2.612 -0.697 -0.170
H 1.461 1.734 1.427
H 2.404 -1.449 -0.930
H -0.629 2.313 2.527
O 0.113 -2.420 -0.861
H 0.195 3.692 2.249
C -0.059 -3.201 0.325
H 1.023 2.923 0.199
C 0.348 -0.170 0.039
H -1.606 -2.482 -2.118
C -0.333 -1.122 -0.716
H 0.282 -4.204 0.085
O 1.496 -0.534 0.703
C -1.331 1.457 -0.510
H -1.111 -3.226 0.612
O -1.851 2.706 -0.425
H -1.476 3.109 0.384
H 3.444 -1.017 0.450
H -2.919 0.796 -1.792
C -1.498 -0.762 -1.391
O -2.149 -1.686 -2.141
N -0.291 2.929 1.798
C -0.134 1.134 0.151
C -2.005 0.523 -1.287
H 2.858 0.252 -0.651